Calculated enthalpies of isomers (isolated molecules, 298.15 K)

C12H9F2NO (±0.03 eV)

isomer                         relative enthalpy (eV)
N#Cc1ccc(CC(=O)/C=C/C(F)F)cc1  0.257
N#Cc1ccc(/C=C/C(=O)CC(F)F)cc1  0.028
FC(F)c1ncccc1Oc1ccccc1         0.000

C8H11NO5 (±0.01 eV)

isomer                      relative enthalpy (eV)
CC(=O)C/C=N/OC(=O)CCC(=O)O  0.055
CC(=O)C/C=N\OC(=O)CCC(=O)O  0.000

C5H7F4NO2 (±0.02 eV)

isomer                 relative enthalpy (eV)
N=C(CCF)OCOC(F)(F)F    0.370
CN(COC(F)(F)F)C(=O)CF  0.107
O=CN(CCF)COC(F)(F)F    0.000